## Conformers, calculated (gas phase, atoms numbered as in the SMILES, hydrogens last, machine-learned potential, ±0.004 eV)

### C1C[C@H]2CSCCN[C@@H]2[C@H]2CC[C@H]2CN1

| conformer | shape | relative energy (eV) |
| --- | --- | --- |
| 1 | differs in other angles | 0.000 |
| 2 | differs in other angles | 0.068 |
| 3 | differs in other angles | 0.071 |
| 4 | differs in other angles | 0.190 |
| 5 | differs in other angles | 0.197 |

### C1C[C@H]2CSCN[C@H]2CN1

| conformer | shape | relative energy (eV) |
| --- | --- | --- |
| 1 | differs in other angles | 0.000 |
| 2 | differs in other angles | 0.034 |
| 3 | differs in other angles | 0.103 |
| 4 | differs in other angles | 0.134 |
| 5 | differs in other angles | 0.180 |

### C1C[C@H]2CSCN[C@@H]2CO1

| conformer | shape | relative energy (eV) |
| --- | --- | --- |
| 1 | differs in other angles | 0.000 |
| 2 | differs in other angles | 0.153 |
| 3 | differs in other angles | 0.204 |

### C1C[C@H]2CSCN[C@H]2N1

| conformer | shape | relative energy (eV) |
| --- | --- | --- |
| 1 | differs in other angles | 0.000 |
| 2 | differs in other angles | 0.004 |
| 3 | C2 on C3 axial; N9 on C8 equatorial | 0.045 |
| 4 | differs in other angles | 0.141 |

### C1C[C@H]2CSCN[C@@H]2N1

| conformer | shape | relative energy (eV) |
| --- | --- | --- |
| 1 | C2 on C3 equatorial; N9 on C8 equatorial | 0.000 |
| 2 | C2 on C3 equatorial; N9 on C8 equatorial | 0.131 |
| 3 | differs in other angles | 0.226 |

### C1C[C@H]2CSCOC[C@H]2[C@H](OC2CC2)C1

| conformer | shape | relative energy (eV) |
| --- | --- | --- |
| 1 | C9-C10-O11-C12 157°; C10-O11-C12-C13 -146°; C4 on C3 axial; C8 on C9 equatorial; O11 on C10 equatorial | 0.000 |
| 2 | C9-C10-O11-C12 170°; C10-O11-C12-C13 -145°; C4 on C3 equatorial; C8 on C9 axial; O11 on C10 axial | 0.040 |
| 3 | C9-C10-O11-C12 139°; C10-O11-C12-C13 89°; C4 on C3 axial; C8 on C9 equatorial; O11 on C10 equatorial | 0.054 |
| 4 | C9-C10-O11-C12 160°; C10-O11-C12-C13 94°; C4 on C3 equatorial; C8 on C9 axial; O11 on C10 axial | 0.063 |
| 5 | C9-C10-O11-C12 73°; C10-O11-C12-C13 -97°; C4 on C3 equatorial; C8 on C9 axial; O11 on C10 axial | 0.066 |